**Vibrations of CS/C=C(/C)CC#N, C6H9NS, computed (gas phase, harmonic)**

Harmonic vibrations (cm^-1): 31, 64, 136, 145, 165, 184, 221, 302, 350, 360, 424, 454, 592, 736, 787, 830, 880, 925, 960, 978, 1000, 1059, 1068, 1189, 1252, 1314, 1347, 1364, 1424, 1466, 1476, 1488, 1491, 1496, 1680, 2297, 3031, 3046, 3051, 3095, 3102, 3133, 3142, 3147, 3155
Zero-point energy: 85.5 kcal/mol
Entropy at 298.15 K (vibrations below 60 cm^-1 counted as 60): 412.0 J/(mol K)
Rotational constants (GHz): 3.155, 0.851, 0.752